Bond dissociation enthalpy by substituent (computed, isolated molecules, 298.15 K, machine-learned potential, ±2 kJ/mol):

substituent	molecule	product	bond dissociation enthalpy (kJ/mol)
mercapto	CC(CCS)N[N+](=O)[O-]	CC([CH]CS)N[N+](=O)[O-] + [H]	409.3
methylthio	CSCCC(C)N[N+](=O)[O-]	CSC[CH]C(C)N[N+](=O)[O-] + [H]	410.4
phenyl	CC(CCc1ccccc1)N[N+](=O)[O-]	CC([CH]Cc1ccccc1)N[N+](=O)[O-] + [H]	416.1
dimethylamino	CC(CCN(C)C)N[N+](=O)[O-]	CC([CH]CN(C)C)N[N+](=O)[O-] + [H]	416.9
H	CCC(C)N[N+](=O)[O-]	C[CH]C(C)N[N+](=O)[O-] + [H]	417.0

substituent	molecule	product	bond dissociation enthalpy (kJ/mol)
H	C=C(C)Cc1ccccc1	C=C(C)Cc1[c]cccc1 + [H]	471.1
4-methoxyphenyl	C=C(C)Cc1cccc(-c2ccc(OC)cc2)c1	C=C(C)Cc1[c]ccc(-c2ccc(OC)cc2)c1 + [H]	472.4
fluoromethyl	C=C(C)Cc1cccc(CF)c1	C=C(C)Cc1[c]ccc(CF)c1 + [H]	472.8
4-cyanophenyl	C=C(C)Cc1cccc(-c2ccc(C#N)cc2)c1	C=C(C)Cc1[c]ccc(-c2ccc(C#N)cc2)c1 + [H]	473.0
chloro	C=C(C)Cc1cccc(Cl)c1	C=C(C)Cc1[c]ccc(Cl)c1 + [H]	474.3

substituent	molecule	product	bond dissociation enthalpy (kJ/mol)
methoxymethyl	COCCNC(=O)CB(O)O	COCCN[C]=O + [CH2]B(O)O	377.7
2-thienyl	O=C(CB(O)O)NCc1cccs1	O=[C]NCc1cccs1 + [CH2]B(O)O	378.7
fluoromethyl	O=C(CB(O)O)NCCF	O=[C]NCCF + [CH2]B(O)O	379.4
4-nitrophenyl	O=C(CB(O)O)NCc1ccc([N+](=O)[O-])cc1	O=[C]NCc1ccc([N+](=O)[O-])cc1 + [CH2]B(O)O	379.5
mercapto	O=C(CB(O)O)NCS	O=[C]NCS + [CH2]B(O)O	380.9